Relaxed molecules: computed positions (Å); atoms in the order of the SMILES, hydrogens last

FC(F)(F)O[C@@H]1N[C@H]1Cl

12
FC(F)(F)O[C@@H]1N[C@H]1Cl
F -0.74 0.25 -1.98
C 0.31 0.96 -1.56
F -0.16 2.15 -1.16
F 1.13 1.14 -2.57
O 0.98 0.33 -0.58
C 0.23 0.09 0.59
N 0.77 -0.99 1.37
C -0.53 -1.15 0.75
Cl -1.97 -1.10 1.74
H -0.12 1.00 1.07
H 0.70 -0.79 2.36
H -0.59 -1.88 -0.04

Bonds of each atom but hydrogen, with their lengths:
F1: C2 1.34
C2: F1 1.34, F3 1.34, F4 1.31, O5 1.34
F3: C2 1.34
F4: C2 1.31
O5: C2 1.34, C6 1.41
C6: O5 1.41, N7 1.44, C8 1.46, H10 1.09
N7: C6 1.44, C8 1.45, H11 1.01
C8: C6 1.46, N7 1.45, Cl9 1.75, H12 1.08
Cl9: C8 1.75

Angles: F1–C2–F3 107°, F1–C2–F4 109°, F1–C2–O5 112°, F3–C2–F4 109°, F3–C2–O5 112°, F4–C2–O5 108°, C2–O5–C6 115°, O5–C6–N7 112°, O5–C6–C8 121°, N7–C6–C8 60°, C6–N7–C8 61°, C6–C8–N7 59°, C6–C8–Cl9 118°, N7–C8–Cl9 120°

O=C(/C=C(\O)B(O)O)C[C@@H]1CO1

21
O=C(/C=C(\O)B(O)O)C[C@@H]1CO1
O -0.94 -1.94 0.64
C -0.56 -1.11 -0.20
C -0.63 0.31 0.06
C -1.11 0.80 1.23
O -1.55 0.00 2.22
B -1.22 2.34 1.58
O -0.81 3.24 0.67
O -1.71 2.72 2.79
C 0.04 -1.59 -1.50
C 1.51 -1.82 -1.31
C 2.49 -0.76 -1.57
O 2.30 -1.84 -2.49
H -0.30 1.02 -0.69
H -1.44 -0.93 1.89
H -0.91 4.15 0.98
H -1.95 1.95 3.32
H -0.10 -0.85 -2.29
H -0.45 -2.52 -1.78
H 1.77 -2.59 -0.58
H 2.14 0.20 -1.92
H 3.44 -0.77 -1.05

Bonds of each atom but hydrogen, with their lengths:
O1: C2 1.24
C2: O1 1.24, C3 1.45, C9 1.51
C3: C2 1.45, C4 1.36, H13 1.08
C4: C3 1.36, O5 1.35, B6 1.58
O5: C4 1.35, H14 0.99
B6: C4 1.58, O7 1.34, O8 1.36
O7: B6 1.34, H15 0.97
O8: B6 1.36, H16 0.97
C9: C2 1.51, C10 1.50, H17 1.09, H18 1.09
C10: C9 1.50, C11 1.47, O12 1.42, H19 1.09
C11: C10 1.47, O12 1.43, H20 1.08, H21 1.08
O12: C10 1.42, C11 1.43

Angles: O1–C2–C3 121°, O1–C2–C9 119°, C3–C2–C9 119°, C2–C3–C4 122°, C3–C4–O5 122°, C3–C4–B6 125°, O5–C4–B6 113°, C4–B6–O7 119°, C4–B6–O8 120°, O7–B6–O8 122°, C2–C9–C10 109°, C9–C10–C11 121°, C9–C10–O12 116°, C11–C10–O12 59°, C10–C11–O12 59°, C10–O12–C11 62°

C=CO[C@@H](/C=C\C(=O)O)c1ccc(OC)cc1

31
C=CO[C@@H](/C=C\C(=O)O)c1ccc(OC)cc1
C 2.37 -1.39 -1.96
C 2.94 -0.22 -1.68
O 2.66 0.63 -0.65
C 1.68 0.19 0.28
C 1.84 1.12 1.45
C 1.77 0.83 2.75
C 1.54 -0.52 3.29
O 1.21 -1.51 2.68
O 1.74 -0.54 4.63
C 0.27 0.30 -0.27
C -0.71 -0.60 0.13
C -2.02 -0.49 -0.34
C -2.34 0.53 -1.23
O -3.58 0.73 -1.76
C -4.59 -0.17 -1.37
C -1.36 1.44 -1.64
C -0.07 1.32 -1.15
H 2.74 -1.94 -2.81
H 1.56 -1.81 -1.38
H 3.73 0.19 -2.28
H 1.88 -0.84 0.58
H 2.02 2.15 1.16
H 1.91 1.61 3.48
H 1.57 -1.45 4.91
H -0.46 -1.39 0.82
H -2.76 -1.20 -0.02
H -4.35 -1.20 -1.66
H -4.76 -0.14 -0.29
H -5.49 0.15 -1.88
H -1.63 2.22 -2.33
H 0.69 2.02 -1.48

Bonds of each atom but hydrogen, with their lengths:
C1: C2 1.33, H18 1.08, H19 1.08
C2: C1 1.33, O3 1.36, H20 1.07
O3: C2 1.36, C4 1.42
C4: O3 1.42, C5 1.50, C10 1.52, H21 1.09
C5: C4 1.50, C6 1.33, H22 1.09
C6: C5 1.33, C7 1.47, H23 1.08
C7: C6 1.47, O8 1.21, O9 1.35
O8: C7 1.21
O9: C7 1.35, H24 0.97
C10: C4 1.52, C11 1.39, C17 1.39
C11: C10 1.39, C12 1.40, H25 1.08
C12: C11 1.40, C13 1.39, H26 1.07
C13: C12 1.39, O14 1.36, C16 1.40
O14: C13 1.36, C15 1.41
C15: O14 1.41, H27 1.10, H28 1.09, H29 1.08
C16: C13 1.40, C17 1.39, H30 1.08
C17: C10 1.39, C16 1.39, H31 1.08

Angles: C1–C2–O3 128°, C2–O3–C4 116°, O3–C4–C5 104°, O3–C4–C10 112°, C5–C4–C10 110°, C4–C5–C6 128°, C5–C6–C7 124°, C6–C7–O8 127°, C6–C7–O9 111°, O8–C7–O9 122°, C4–C10–C11 120°, C4–C10–C17 121°, C11–C10–C17 119°, C10–C11–C12 121°, C11–C12–C13 119°, C12–C13–O14 124°, C12–C13–C16 120°, O14–C13–C16 115°, C13–O14–C15 117°, C13–C16–C17 120°, C10–C17–C16 121°

Nc1ccc(/C=C/C=C\OC(F)(F)F)cc1

26
Nc1ccc(/C=C/C=C\OC(F)(F)F)cc1
N -0.71 -4.80 -1.95
C -0.46 -3.66 -1.20
C -0.54 -2.39 -1.78
C -0.35 -1.25 -1.02
C -0.08 -1.32 0.35
C 0.13 -0.15 1.19
C 0.15 1.14 0.79
C 0.37 2.23 1.72
C 0.40 3.52 1.38
O 0.19 3.89 0.06
C 0.37 5.19 -0.22
F 0.11 5.37 -1.50
F -0.43 5.98 0.50
F 1.62 5.59 0.02
C -0.02 -2.60 0.92
C -0.20 -3.75 0.17
H -0.30 -5.64 -1.58
H -0.53 -4.70 -2.94
H -0.75 -2.30 -2.84
H -0.41 -0.28 -1.51
H 0.29 -0.36 2.24
H 0.01 1.39 -0.25
H 0.52 2.00 2.76
H 0.57 4.32 2.08
H 0.19 -2.69 1.98
H -0.15 -4.72 0.64

Bonds of each atom but hydrogen, with their lengths:
N1: C2 1.39, H17 1.01, H18 1.01
C2: N1 1.39, C3 1.40, C16 1.40
C3: C2 1.40, C4 1.38, H19 1.08
C4: C3 1.38, C5 1.40, H20 1.09
C5: C4 1.40, C6 1.46, C15 1.40
C6: C5 1.46, C7 1.35, H21 1.08
C7: C6 1.35, C8 1.45, H22 1.08
C8: C7 1.45, C9 1.33, H23 1.08
C9: C8 1.33, O10 1.39, H24 1.08
O10: C9 1.39, C11 1.34
C11: O10 1.34, F12 1.32, F13 1.34, F14 1.33
F12: C11 1.32
F13: C11 1.34
F14: C11 1.33
C15: C5 1.40, C16 1.38, H25 1.08
C16: C2 1.40, C15 1.38, H26 1.08

Angles: N1–C2–C3 121°, N1–C2–C16 121°, C3–C2–C16 118°, C2–C3–C4 121°, C3–C4–C5 122°, C4–C5–C6 124°, C4–C5–C15 117°, C6–C5–C15 120°, C5–C6–C7 127°, C6–C7–C8 122°, C7–C8–C9 125°, C8–C9–O10 120°, C9–O10–C11 116°, O10–C11–F12 108°, O10–C11–F13 112°, O10–C11–F14 112°, F12–C11–F13 109°, F12–C11–F14 109°, F13–C11–F14 107°, C5–C15–C16 122°, C2–C16–C15 120°